C60(F)2 isomers (errors not measured), calculated:

"place of the second group, from the first",energy above the best (kJ/mol)
2 bonds and 2.7 Å away in the same hexagon,145
4 bonds and 4.4 Å away,148
5 bonds and 5.6 Å away,138
2 bonds and 2.5 Å away in the same pentagon,136
7 bonds and 7.2 Å away,142
3 bonds and 3.8 Å away,100
6 bonds and 6.6 Å away,141
4 bonds and 4.8 Å away,114
9 bonds and 7.6 Å away,150
3 bonds and 4.0 Å away,124
4 bonds and 5.0 Å away,131
8 bonds and 7.4 Å away,113
5 bonds and 5.2 Å away,60
6 bonds and 6.5 Å away,84
3 bonds and 3.0 Å away in the same hexagon,20
5 bonds and 5.9 Å away,139
the neighbouring atom on a bond between two hexagons,0
6 bonds and 6.2 Å away,145
7 bonds and 6.9 Å away,121
the neighbouring atom on a bond between a pentagon and a hexagon,67